Conformers (calculated, gas phase, atoms numbered as in the SMILES, hydrogens last, ±0.1 kcal/mol)

CC(C)(C)C(C)(C)c1nonc1CNc1ccno1

conformer	shape	relative energy (kcal/mol)
1	C1-C2-C5-C6 167°; C2-C5-C8-N9 78°; N11-C12-C13-N14 -117°; C12-C13-N14-C15 72°; C13-N14-C15-C16 -14°	0.00
2	C1-C2-C5-C6 -70°; C2-C5-C8-N9 89°; N11-C12-C13-N14 -14°; C12-C13-N14-C15 172°; C13-N14-C15-C16 -164°	0.24
3	C1-C2-C5-C6 50°; C2-C5-C8-N9 89°; N11-C12-C13-N14 96°; C12-C13-N14-C15 164°; C13-N14-C15-C16 -17°	0.42
4	C1-C2-C5-C6 49°; C2-C5-C8-N9 89°; N11-C12-C13-N14 94°; C12-C13-N14-C15 160°; C13-N14-C15-C16 156°	0.46
5	C1-C2-C5-C6 -75°; C2-C5-C8-N9 77°; N11-C12-C13-N14 -111°; C12-C13-N14-C15 -171°; C13-N14-C15-C16 15°	0.54

C=C(C)CC(=O)/N=C\CN

conformer	shape	relative energy (kcal/mol)
1	C1-C2-C4-C5 106°; C2-C4-C5-O6 95°; C4-C5-N7-C8 106°; N7-C8-C9-N10 -120°; C8-C9-N10-H21 57°	0.00
2	C1-C2-C4-C5 104°; C2-C4-C5-O6 90°; C4-C5-N7-C8 114°; N7-C8-C9-N10 88°; C8-C9-N10-H21 62°	0.00
3	C1-C2-C4-C5 103°; C2-C4-C5-O6 89°; C4-C5-N7-C8 115°; N7-C8-C9-N10 98°; C8-C9-N10-H21 -71°	0.03
4	C1-C2-C4-C5 110°; C2-C4-C5-O6 5°; C4-C5-N7-C8 118°; N7-C8-C9-N10 96°; C8-C9-N10-H21 171°	0.58

O=C(O[C@@H]1CCC[C@@H]2CCSC[C@@H]21)N1CCC[C@@H]2CCCN[C@@H]21

conformer	shape	relative energy (kcal/mol)
1	O1-C2-O3-C4 6°; C2-O3-C4-C5 -158°; O1-C2-N14-C15 163°; O3 on C4 equatorial; C9 on C8 equatorial; C12 on C13 axial; C7 on C8 axial; C4 on C13 equatorial; C17 on C18 axial; N14 on C23 equatorial	0.00
2	O1-C2-O3-C4 1°; C2-O3-C4-C5 -82°; O1-C2-N14-C15 163°; O3 on C4 equatorial; C9 on C8 equatorial; C12 on C13 axial; C7 on C8 axial; C4 on C13 equatorial; C17 on C18 axial; N14 on C23 equatorial	0.20
3	O1-C2-O3-C4 19°; C2-O3-C4-C5 -148°; O1-C2-N14-C15 -5°	3.60
4	O1-C2-O3-C4 10°; C2-O3-C4-C5 -158°; O1-C2-N14-C15 177°	4.32
5	O1-C2-O3-C4 -3°; C2-O3-C4-C5 -83°; O1-C2-N14-C15 -18°	6.43

O=C(O[C@@H]1CCC[C@@H]2CCSC[C@@H]21)N1CCC[C@@H]2CCCN[C@H]21

conformer	shape	relative energy (kcal/mol)
1	O1-C2-O3-C4 4°; C2-O3-C4-C5 -141°; O1-C2-N14-C15 -6°; O3 on C4 axial; C9 on C8 axial; C12 on C13 equatorial; C7 on C8 equatorial; C4 on C13 axial; C17 on C18 equatorial; N14 on C23 equatorial	0.00
2	O1-C2-O3-C4 3°; C2-O3-C4-C5 -155°; O1-C2-N14-C15 179°; O3 on C4 equatorial; C9 on C8 equatorial; C12 on C13 axial; C7 on C8 axial; C4 on C13 equatorial; C17 on C18 equatorial; N14 on C23 equatorial	0.42
3	O1-C2-O3-C4 2°; C2-O3-C4-C5 -84°; O1-C2-N14-C15 -178°; O3 on C4 axial; C9 on C8 axial; C12 on C13 equatorial; C7 on C8 equatorial; C4 on C13 axial; C17 on C18 equatorial; N14 on C23 equatorial	2.77
4	O1-C2-O3-C4 -5°; C2-O3-C4-C5 -139°; O1-C2-N14-C15 -159°; hydrogen bond N22-H···O1 2.01 Å	8.24

O=C(O[C@@H]1CCC[C@@H]2CCSC[C@H]21)N1CCC[C@@H]2CCCN[C@@H]21

conformer	shape	relative energy (kcal/mol)
1	O1-C2-O3-C4 4°; C2-O3-C4-C5 -163°; O1-C2-N14-C15 -4°	0.00
2	O1-C2-O3-C4 1°; C2-O3-C4-C5 -162°; O1-C2-N14-C15 175°	0.11
3	O1-C2-O3-C4 -6°; C2-O3-C4-C5 -80°; O1-C2-N14-C15 174°	1.01
4	O1-C2-O3-C4 -3°; C2-O3-C4-C5 -114°; O1-C2-N14-C15 174°	1.79
5	O1-C2-O3-C4 7°; C2-O3-C4-C5 -167°; O1-C2-N14-C15 -9°	3.60

O=C(O[C@@H]1CCC[C@@H]2CCSC[C@H]21)N1CCC[C@@H]2CCCN[C@H]21

conformer	shape	relative energy (kcal/mol)
1	O1-C2-O3-C4 -2°; C2-O3-C4-C5 -134°; O1-C2-N14-C15 -156°; O3 on C4 equatorial; C9 on C8 equatorial; C12 on C13 equatorial; C7 on C8 equatorial; C4 on C13 equatorial; C17 on C18 equatorial; N14 on C23 equatorial; hydrogen bond N22-H···O1 2.01 Å	0.00
2	O1-C2-O3-C4 0°; C2-O3-C4-C5 -83°; O1-C2-N14-C15 151°; O3 on C4 equatorial; C9 on C8 equatorial; C12 on C13 equatorial; C7 on C8 equatorial; C4 on C13 equatorial; C17 on C18 equatorial; N14 on C23 equatorial; hydrogen bond N22-H···O1 1.93 Å	0.58
3	O1-C2-O3-C4 4°; C2-O3-C4-C5 -132°; O1-C2-N14-C15 153°; O3 on C4 equatorial; C9 on C8 equatorial; C12 on C13 equatorial; C7 on C8 equatorial; C4 on C13 equatorial; C17 on C18 equatorial; N14 on C23 equatorial; hydrogen bond N22-H···O1 1.93 Å	0.87
4	O1-C2-O3-C4 -6°; C2-O3-C4-C5 -80°; O1-C2-N14-C15 -21°; O3 on C4 equatorial; C9 on C8 equatorial; C12 on C13 equatorial; C7 on C8 equatorial; C4 on C13 equatorial; C17 on C18 equatorial; N14 on C23 equatorial	2.26